Conformers (calculated, isolated molecules, atoms numbered as in the SMILES, hydrogens last, machine-learned potential, ±0.004 eV)

**Nc1[nH]nnc1OC(F)(F)F**

| conformer | shape | ΔE (eV) |
| --- | --- | --- |
| 1 | H12-N1-C2-N3 -74°; N5-C6-O7-C8 -97°; C6-O7-C8-F9 -63° | 0.000 |
| 2 | H12-N1-C2-N3 113°; N5-C6-O7-C8 14°; C6-O7-C8-F9 -66° | 0.073 |

**C(/C=C/c1ccncc1)=N/C1CCC1**

| conformer | shape | ΔE (eV) |
| --- | --- | --- |
| 1 | N10-C1-C2-C3 -180°; C2-C3-C4-C5 2°; C1-N10-C11-C12 177° | 0.000 |
| 2 | N10-C1-C2-C3 178°; C2-C3-C4-C5 175°; C1-N10-C11-C12 -75° | 0.001 |
| 3 | N10-C1-C2-C3 179°; C2-C3-C4-C5 179°; C1-N10-C11-C12 178° | 0.055 |
| 4 | N10-C1-C2-C3 -180°; C2-C3-C4-C5 175°; C1-N10-C11-C12 -173° | 0.055 |
| 5 | N10-C1-C2-C3 179°; C2-C3-C4-C5 8°; C1-N10-C11-C12 -55° | 0.185 |

**C(=C/c1ccncc1)/C=N/C1CCC1**

| conformer | shape | ΔE (eV) |
| --- | --- | --- |
| 1 | C1-C2-C3-C4 140°; C2-C1-C9-N10 174°; C9-N10-C11-C12 128° | 0.000 |
| 2 | C1-C2-C3-C4 -138°; C2-C1-C9-N10 -177°; C9-N10-C11-C12 126° | 0.001 |
| 3 | C1-C2-C3-C4 -42°; C2-C1-C9-N10 175°; C9-N10-C11-C12 131° | 0.030 |
| 4 | C1-C2-C3-C4 140°; C2-C1-C9-N10 178°; C9-N10-C11-C12 135° | 0.032 |